Calculated bond strengths of CN1CCC(c2ccccc2)CC1=O (isolated molecules, 298.15 K, ±0.03 eV)

{"bond": "C-H", "radicals_formed": "CN1CCC(c2cc[c]cc2)CC1=O + [H]", "bond_dissociation_enthalpy_ev": 4.888}
{"bond": "C-H", "radicals_formed": "CN1CCC(c2c[c]ccc2)CC1=O + [H]", "bond_dissociation_enthalpy_ev": 4.867}
{"bond": "C-H", "radicals_formed": "CN1CCC(c2[c]cccc2)CC1=O + [H]", "bond_dissociation_enthalpy_ev": 4.854}
{"bond": "C-C", "radicals_formed": "CN1CC[CH]CC1=O + [c]1ccccc1", "bond_dissociation_enthalpy_ev": 4.410}
{"bond": "C-H", "radicals_formed": "CN1C[CH]C(c2ccccc2)CC1=O + [H]", "bond_dissociation_enthalpy_ev": 4.315}
{"bond": "C-H", "radicals_formed": "CN1CCC(c2ccccc2)[CH]C1=O + [H]", "bond_dissociation_enthalpy_ev": 4.068}
{"bond": "C-H", "radicals_formed": "[CH2]N1CCC(c2ccccc2)CC1=O + [H]", "bond_dissociation_enthalpy_ev": 4.049}
{"bond": "C-N", "radicals_formed": "[CH3] + O=C1CC(c2ccccc2)CC[N]1", "bond_dissociation_enthalpy_ev": 3.988}
{"bond": "C-H", "radicals_formed": "CN1[CH]CC(c2ccccc2)CC1=O + [H]", "bond_dissociation_enthalpy_ev": 3.933}
{"bond": "C-H", "radicals_formed": "CN1CC[C](c2ccccc2)CC1=O + [H]", "bond_dissociation_enthalpy_ev": 3.784}